# Conformers of CC#Cc1cc(CC(C)=O)on1 (computed, isolated molecules, atoms numbered as in the SMILES, hydrogens last, ±0.1 kcal/mol)

conformer  shape                               ΔE (kcal/mol)
1          C5-C6-C7-C8 88°; C6-C7-C8-C9 45°    0.00
2          C5-C6-C7-C8 86°; C6-C7-C8-C9 65°    0.11
3          C5-C6-C7-C8 115°; C6-C7-C8-C9 -31°  0.28